Calculated deprotonation enthalpies (isolated molecules, 298.15 K, from a machine-learned potential, ±0.5 kcal/mol)

CC(=O)NCC(C)O:

ion formed: atom | deprotonation enthalpy (kcal/mol)
CC(=O)[N-]CC(C)O: N | 351.2
CC(=O)NCC(C)[O-]: O | 360.5
[CH2-]C(=O)NCC(C)O: C | 371.7

CC(=O)NCC(C)OO:

CC(=O)[N-]CC(C)OO: N | 348.6
CC(=O)NCC(C)O[O-]: O | 352.8
[CH2-]C(=O)NCC(C)OO: C | 366.2